**Computed reaction enthalpies from bond strengths (isolated molecules, 298.15 K, bond dissociation enthalpies in kJ/mol, ±3 kJ/mol)**

CC(=O)C1CCN(Cc2ccccc2)CC1 + CCl (chloromethane) -> C (methane) + CC(=O)C1CCN(Cc2cccc(Cl)c2)CC1: ΔH -23.4 kJ/mol
  broken: H-C in CC(=O)C1CCN(Cc2ccccc2)CC1 470.4, C-Cl in CCl (chloromethane) 349.7
  formed: H-C in C (methane) 438.0, C-Cl in CC(=O)C1CCN(Cc2cccc(Cl)c2)CC1 405.5

CC(=O)C1CCN(N)CC1 + OO (hydrogen peroxide) -> CC(=O)O (acetic acid) + NN1CCC(O)CC1: ΔH -303.9 kJ/mol
  broken: C-C in CC(=O)C1CCN(N)CC1 344.9, O-O in OO (hydrogen peroxide) 209.5
  formed: C-O in CC(=O)O (acetic acid) 457.5, C-O in NN1CCC(O)CC1 400.8